## Geometry and vibrations, computed (gas phase, Å, at the energy minimum)

### COc1ccc(-c2cc(O)on2)cc1, C10H9NO3

Harmonic vibrations (cm^-1): 3, 55, 105, 106, 178, 248, 256, 280, 303, 311, 376, 408, 425, 481, 508, 531, 606, 646, 670, 702, 725, 737, 768, 814, 821, 856, 925, 948, 961, 991, 1030, 1032, 1073, 1088, 1133, 1183, 1197, 1199, 1214, 1239, 1288, 1332, 1343, 1378, 1444, 1476, 1491, 1507, 1517, 1524, 1576, 1629, 1667, 1703, 3024, 3093, 3161, 3192, 3202, 3216, 3225, 3299, 3820
Zero-point energy: 4.788 eV
Entropy at 298.15 K (vibrations below 60 cm^-1 counted as 60): 451.3 J/(mol K)
Rotational constants (GHz): 2.855, 0.285, 0.260

23
C10H9NO3
H 2.2972 0.9856 -0.4664
C 1.7293 0.0166 1.3518
H -0.8450 -1.0622 4.1938
O 1.0274 -1.0578 3.2998
C -0.7499 -0.3235 0.1654
C 0.0219 0.8199 -1.8982
O -1.5246 1.5717 -4.9369
N 0.9822 1.4441 -2.5437
O 0.4287 1.7836 -3.7957
H -1.3434 -1.2988 1.9756
H -2.1142 0.2769 -2.4271
C -1.1709 0.7237 -2.6723
H 2.6883 0.1381 1.8340
H -0.3140 -2.6248 3.5222
H -1.7225 -0.4624 -0.2856
C -0.5384 -0.8021 1.4576
H -0.9620 2.0478 -5.5555
C 0.2577 0.3213 -0.5400
C 0.7068 -0.6318 2.0522
C -0.8287 1.3435 -3.8247
C 1.5070 0.4860 0.0744
C 0.0125 -1.7171 4.0322
H 0.4547 -1.9779 4.9874

### COc1ccc(-c2cc(OC)no2)cc1, C11H11NO3

Harmonic vibrations (cm^-1): 26, 47, 87, 88, 122, 179, 204, 221, 241, 261, 302, 332, 402, 416, 420, 498, 525, 536, 621, 646, 665, 708, 718, 737, 786, 813, 828, 849, 948, 962, 968, 979, 1026, 1031, 1050, 1078, 1095, 1132, 1183, 1187, 1198, 1214, 1218, 1239, 1292, 1306, 1339, 1345, 1451, 1460, 1480, 1496, 1500, 1508, 1512, 1518, 1541, 1575, 1622, 1652, 1674, 3025, 3054, 3095, 3132, 3162, 3176, 3189, 3206, 3211, 3226, 3289
Zero-point energy: 5.568 eV
Entropy at 298.15 K (vibrations below 60 cm^-1 counted as 60): 479.5 J/(mol K)
Rotational constants (GHz): 2.916, 0.226, 0.211

26
C11H11NO3
C -1.2309 0.9458 0.5797
C 0.1957 -1.4486 1.9476
H 3.2871 -3.8115 2.7576
C -1.3714 2.3311 -1.3838
H -0.5229 4.0479 -3.2582
C -1.5712 3.7460 -3.2657
N 1.8808 -2.5889 0.9272
H -2.1891 4.5877 -3.5587
O 1.4095 -1.5645 0.0965
C 2.3226 -4.2944 2.9012
H 2.1128 -4.9319 2.0449
O -2.0042 3.3778 -1.9692
O 1.2948 -3.3135 3.0540
H 2.3158 -4.8713 3.8186
H -2.6102 2.5765 0.3408
C -0.3441 1.6010 -1.9744
C 0.2346 0.5423 -1.2802
H -1.5800 0.6992 1.5729
C 0.4138 -0.9048 0.7215
C -1.8126 1.9967 -0.1000
C -0.1969 0.2018 -0.0020
C 1.1492 -2.4980 2.0093
H 0.0142 1.8394 -2.9634
H -0.5187 -1.1697 2.6984
H -1.7095 2.9279 -3.9740
H 1.0310 -0.0237 -1.7408

### COc1ccc(-c2cc(S(C)(=O)=O)no2)cc1, C11H11NO4S

Harmonic vibrations (cm^-1): 7, 20, 50, 68, 90, 127, 159, 190, 202, 204, 260, 270, 312, 321, 359, 377, 418, 440, 448, 501, 520, 527, 563, 629, 649, 667, 698, 738, 783, 800, 814, 828, 850, 956, 962, 962, 967, 979, 980, 1017, 1029, 1063, 1080, 1132, 1173, 1182, 1195, 1200, 1214, 1291, 1302, 1340, 1341, 1357, 1384, 1411, 1453, 1458, 1459, 1478, 1489, 1508, 1516, 1551, 1614, 1638, 1667, 3027, 3068, 3099, 3164, 3174, 3192, 3193, 3206, 3214, 3227, 3291
Zero-point energy: 5.709 eV
Entropy at 298.15 K (vibrations below 60 cm^-1 counted as 60): 528.5 J/(mol K)
Rotational constants (GHz): 1.763, 0.151, 0.143

28
C11H11NO4S
C -3.6690 3.8797 -1.7750
H -4.6664 4.2613 -1.9834
C 0.4193 -0.4700 0.2151
C 2.3514 -2.3033 1.0599
C 0.9937 -2.6337 1.1206
H 4.8292 -2.0998 2.0670
C -0.5965 0.4751 -0.2224
H -1.0040 -1.9956 0.7558
N -1.2651 2.4394 -1.0573
H 5.0969 -3.8392 1.8240
H 2.0769 0.8170 -0.2169
O -4.6012 2.3750 0.1372
C 4.5899 -2.9606 1.4415
C -2.3025 1.6864 -0.8038
S -3.9382 2.2682 -1.1257
H 3.7814 -0.7800 0.5200
O -4.4856 1.4340 -2.1504
O 3.2059 -3.2590 1.4927
C 0.0419 -1.7276 0.7030
C 1.7723 -0.1493 0.1576
H 4.9123 -2.7703 0.4170
H -3.1686 4.4867 -1.0278
C 2.7406 -1.0567 0.5765
H -2.6180 -0.3705 0.0194
C -1.9571 0.4237 -0.2718
O -0.1703 1.6700 -0.6869
H -3.0833 3.8049 -2.6855
H 0.7142 -3.6058 1.4995

### COc1ccc(-c2cc([N+](=O)[O-])no2)cc1, C10H8N2O4

Harmonic vibrations (cm^-1): 21, 41, 59, 79, 101, 156, 193, 241, 251, 284, 284, 389, 411, 418, 466, 507, 526, 555, 611, 628, 650, 688, 740, 771, 813, 814, 829, 834, 850, 958, 964, 977, 980, 1028, 1039, 1056, 1078, 1133, 1176, 1182, 1200, 1214, 1289, 1301, 1338, 1342, 1371, 1452, 1465, 1480, 1508, 1515, 1518, 1556, 1611, 1618, 1642, 1667, 3028, 3100, 3166, 3191, 3206, 3213, 3228, 3304
Zero-point energy: 4.731 eV
Entropy at 298.15 K (vibrations below 60 cm^-1 counted as 60): 486.2 J/(mol K)
Rotational constants (GHz): 2.349, 0.199, 0.183

24
C10H8N2O4
O 1.1299 1.1810 -5.9676
C 1.4301 0.2309 -2.4984
C 0.0844 0.0292 -0.2945
C 0.9330 0.6664 -3.7404
C 1.1255 -0.4337 0.5203
O 2.8779 0.4654 -4.8849
H -2.5015 -1.2046 3.8725
H 1.7021 -1.0523 2.4951
H -2.3925 0.1151 2.0168
H -1.6232 -0.8408 5.3733
H -2.0406 0.4749 4.2541
C -1.7406 -0.5711 4.3299
H 2.1111 -0.5880 0.1036
C -0.3615 -0.4991 2.4119
C 0.9073 -0.6960 1.8565
O -0.7215 0.7544 -2.4312
N 1.6986 0.7844 -4.9695
H 2.4303 -0.0784 -2.2657
N -0.3333 0.9828 -3.7349
H -1.9881 0.5731 -0.3533
C 0.3278 0.3094 -1.6998
O -0.4739 -0.7809 3.7299
C -1.1758 0.2192 0.2648
C -1.4055 -0.0412 1.6117

### COc1ccc(-c2ccno2)cc1, C10H9NO2

Harmonic vibrations (cm^-1): 28, 62, 111, 122, 203, 256, 266, 304, 374, 419, 437, 498, 525, 620, 633, 646, 690, 739, 791, 812, 828, 849, 910, 920, 936, 962, 964, 978, 1030, 1053, 1076, 1100, 1133, 1183, 1198, 1214, 1228, 1290, 1303, 1327, 1340, 1376, 1458, 1480, 1508, 1508, 1517, 1556, 1617, 1640, 1669, 3026, 3096, 3163, 3190, 3206, 3211, 3226, 3252, 3285
Zero-point energy: 4.670 eV
Entropy at 298.15 K (vibrations below 60 cm^-1 counted as 60): 428.7 J/(mol K)
Rotational constants (GHz): 3.175, 0.372, 0.334

22
C10H9NO2
H -2.6066 0.5980 -0.1642
H -3.1799 2.6647 -3.0242
H 2.2718 0.0533 -0.7323
H -3.4248 1.0907 -2.2381
O -1.4923 1.8445 -2.3168
H 3.4485 -1.2576 0.9090
C 2.6379 -1.5447 1.5518
N 1.5123 -2.4980 3.2680
C 1.3179 -1.2264 1.4378
C 0.5583 -0.4370 0.4781
C 1.2047 0.1714 -0.6053
C 2.6888 -2.3425 2.7196
C -2.8884 2.0393 -2.1878
C 0.4950 0.9243 -1.5181
C -1.5423 0.4879 -0.2991
O 0.6333 -1.7869 2.4527
C -0.8163 -0.2692 0.6163
H 3.5408 -2.8102 3.1835
H -1.3280 -0.7331 1.4468
H 0.9848 1.3987 -2.3559
H -3.1299 2.5455 -1.2521
C -0.8855 1.0876 -1.3697

### COc1ccno1, C4H5NO2

Harmonic vibrations (cm^-1): 109, 194, 245, 312, 493, 629, 683, 707, 740, 908, 909, 924, 1007, 1056, 1103, 1189, 1212, 1243, 1325, 1394, 1472, 1505, 1515, 1555, 1653, 3041, 3116, 3180, 3251, 3299
Zero-point energy: 2.478 eV
Entropy at 298.15 K (vibrations below 60 cm^-1 counted as 60): 326.0 J/(mol K)
Rotational constants (GHz): 8.022, 2.127, 1.699

12
C4H5NO2
H 1.2742 -2.8673 0.3183
C 0.8413 -2.0015 -0.1541
H 0.2289 2.0030 0.8925
N 0.6839 -2.0167 -1.4505
H 0.4049 -0.5123 1.4798
O 0.1082 -0.7705 -1.7622
H -1.1803 2.7899 0.1404
C -0.0421 -0.0868 -0.6308
C -0.7384 1.8409 0.4181
H -1.3999 1.3048 1.0979
O -0.5786 1.1120 -0.7951
C 0.3979 -0.7955 0.4456